## Deprotonation enthalpies (calculated, gas phase, 298.15 K, ±0.4 kcal/mol)

### O=C(F)CO

ion formed: atom; deprotonation enthalpy (kcal/mol)
O=C(F)[CH-]O: C; 359.2
O=C(F)C[O-]: O; 361.6

### CCC(O)C(N)=O

CCC(O)C([NH-])=O: N; 350.3
CCC([O-])C(N)=O: O; 359.1
CC[C-](O)C(N)=O: C; 374.9

### C#CCC(N)CC(N)=O

C#CCC(N)CC([NH-])=O: N; 355.2
[C-]#CCC(N)CC(N)=O: C; 368.8
C#CCC(N)[CH-]C(N)=O: C; 369.1

### C#CC=CCOC

[C-]#CC=CCOC: C; 369.4

### CCCCC(C)C#N

CCCC[C-](C)C#N: C; 376.1

### CC(C)(O)CS

CC(C)(O)C[S-]: S; 344.3

### N=C(O)CB(O)O

N=C([O-])CB(O)O: O; 335.1
N=C(O)CB([O-])O: O; 337.0